Reaction thermochemistry, computed (isolated molecules, 298.15 K, ±0.9 kcal/mol)

reaction: type | ΔH (kcal/mol)
COC(Cc1ccc(Cl)cc1)=NCN(C)C + chlorine (ClCl) → COC(Cc1ccc(Cl)cc1Cl)=NCN(C)C + hydrogen chloride (Cl): chlorination of the aromatic ring | -28.6
COC(Cc1ccc(Cl)cc1)=NCN(C)C + nitric acid (O[N+](=O)[O-]) → COC(Cc1ccc(Cl)cc1[N+](=O)[O-])=NCN(C)C + water (O): nitration of the aromatic ring with nitric acid | -26.2
COC(Cc1ccc(Cl)cc1)=NCN(C)C + chlorine (ClCl) → CN(C)CN=C(Cc1ccc(Cl)cc1)OCCl + hydrogen chloride (Cl): chlorination of a saturated carbon | -28.5
COC(Cc1ccc(Cl)cc1)=NCN(C)C + methane (C) → COC(C)=NCN(C)C + Cc1ccc(Cl)cc1: exchange of groups with methane | 2.2
COC(Cc1ccc(Cl)cc1)=NCc1ccco1 + nitric acid (O[N+](=O)[O-]) → COC(Cc1ccc(Cl)cc1)=NCc1cc([N+](=O)[O-])co1 + water (O): nitration of the aromatic ring with nitric acid | -28.9
COC(Cc1ccc(Cl)cc1)=NCc1ccco1 + chlorine (ClCl) → ClCOC(Cc1ccc(Cl)cc1)=NCc1ccco1 + hydrogen chloride (Cl): chlorination of a saturated carbon | -28.1
COC(Cc1ccc(Cl)cc1)=NCc1ccco1 + chlorine (ClCl) → COC(=NCc1ccco1)C(Cl)c1ccc(Cl)cc1 + hydrogen chloride (Cl): chlorination of a saturated carbon | -24.7
COC(Cc1ccc(Cl)cc1)=NCc1ccco1 + methane (C) → CCc1ccc(Cl)cc1 + COC=NCc1ccco1: exchange of groups with methane | 7.8
COC(Cc1ccc(F)cc1)=NCCC(C)=O + nitric acid (O[N+](=O)[O-]) → COC(Cc1ccc(F)c([N+](=O)[O-])c1)=NCCC(C)=O + water (O): nitration of the aromatic ring with nitric acid | -23.8
COC(Cc1ccc(F)cc1)=NCCC(C)=O + nitric acid (O[N+](=O)[O-]) → COC(Cc1ccc(F)cc1[N+](=O)[O-])=NCCC(C)=O + water (O): nitration of the aromatic ring with nitric acid | -26.3
COC(Cc1ccc(F)cc1)=NCCC(C)=O + water (O) → COC(Cc1ccc(F)cc1)=NCCC(C)(O)O: hydration of the carbonyl group | -7.3
COC(Cc1ccc(F)cc1)=NCCC(C)=O + hydrogen ([H][H]) → COC(Cc1ccc(F)cc1)=NCCC(C)O: hydrogenation of the C=O bond | -13.2
COC(Cc1ccc(N)cc1)=NCC(C)=O + nitric acid (O[N+](=O)[O-]) → COC(Cc1ccc(N)cc1[N+](=O)[O-])=NCC(C)=O + water (O): nitration of the aromatic ring with nitric acid | -27.4
COC(Cc1ccc(N)cc1)=NCC(C)=O + hydroxylamine (NO) → COC(Cc1ccc(N)cc1)=NCC(C)=NO + water (O): oxime formation | -9.8
COC(Cc1ccc(N)cc1)=NCC(C)=O + chlorine (ClCl) → COC(Cc1ccc(N)cc1Cl)=NCC(C)=O + hydrogen chloride (Cl): chlorination of the aromatic ring | -29.2
COC(Cc1ccc(N)cc1)=NCC(C)=O + hydrogen cyanide (C#N) → COC(Cc1ccc(N)cc1)=NCC(C)(O)C#N: addition of hydrogen cyanide to the carbonyl group | -14.2
COC(Cc1ccc(N)cc1)=NCC1CCC1 + methane (C) → methylcyclobutane (CC1CCC1) + CN=C(Cc1ccc(N)cc1)OC: exchange of groups with methane | 6.3
COC(Cc1ccc(N)cc1)=NCC1CCC1 + hydrogen ([H][H]) → CCC(C)CN=C(Cc1ccc(N)cc1)OC: opening of the four-membered ring with hydrogen | -33.8
COC(Cc1ccc(N)cc1)=NCC1CCC1 + chlorine (ClCl) → COC(Cc1ccc(N)cc1)=NCC1(Cl)CCC1 + hydrogen chloride (Cl): chlorination of a saturated carbon | -33.9
COC(Cc1ccc(N)cc1)=NCC1CCC1 + hydrogen ([H][H]) → COC(Cc1ccc(N)cc1)NCC1CCC1: hydrogenation of the C=N bond | -11.8
COC(Cc1ccc(N)cc1)=NCNC(C)=O + hydrogen ([H][H]) → COC(Cc1ccc(N)cc1)NCNC(C)=O: hydrogenation of the C=N bond | -14.1
COC(Cc1ccc(N)cc1)=NCNC(C)=O + methane (C) → CCc1ccc(N)cc1 + COC=NCNC(C)=O: exchange of groups with methane | 7.7
COC(Cc1ccc(N)cc1)=NCNC(C)=O + methane (C) → COC(C)=NCNC(C)=O + Cc1ccc(N)cc1: exchange of groups with methane | 2.9
COC(Cc1ccc(N)cc1)=NCNC(C)=O + nitric acid (O[N+](=O)[O-]) → COC(Cc1ccc(N)cc1[N+](=O)[O-])=NCNC(C)=O + water (O): nitration of the aromatic ring with nitric acid | -27.9
COC(Cc1ccc([N+](=O)[O-])cc1)=NCP(C)C + 3 hydrogen ([H][H]) → COC(Cc1ccc(N)cc1)=NCP(C)C + 2 water (O): reduction of the nitro group with hydrogen | -109.3
COC(Cc1ccc([N+](=O)[O-])cc1)=NCP(C)C + chlorine (ClCl) → COC(=NCP(C)C)C(Cl)c1ccc([N+](=O)[O-])cc1 + hydrogen chloride (Cl): chlorination of a saturated carbon | -24.8
COC(Cc1ccc([N+](=O)[O-])cc1)=NCP(C)C + methane (C) → CCc1ccc([N+](=O)[O-])cc1 + COC=NCP(C)C: exchange of groups with methane | 7.2
COC(Cc1ccc([N+](=O)[O-])cc1)=NCP(C)C + chlorine (ClCl) → COC(Cc1ccc([N+](=O)[O-])cc1)=NC(Cl)P(C)C + hydrogen chloride (Cl): chlorination of a saturated carbon | -29.3
COC(Cc1ccccc1)=NCBr + nitric acid (O[N+](=O)[O-]) → COC(Cc1cccc([N+](=O)[O-])c1)=NCBr + water (O): nitration of the aromatic ring with nitric acid | -29.9
COC(Cc1ccccc1)=NCBr + hydrogen chloride (Cl) → COC(Cc1ccccc1)=NCCl + hydrogen bromide (Br): exchange of bromine for chlorine | 2.5
COC(Cc1ccccc1)=NCBr + chlorine (ClCl) → ClCOC(Cc1ccccc1)=NCBr + hydrogen chloride (Cl): chlorination of a saturated carbon | -27.4
COC(Cc1ccccc1)=NCBr + chlorine (ClCl) → COC(Cc1ccccc1)=NC(Cl)Br + hydrogen chloride (Cl): chlorination of a saturated carbon | -26.5